Electron affinities of radicals (calculated, isolated molecules, 298.15 K, ±0.03 eV)

{"radical": "CC(C)C1CC[N]CC1N(N)C=NO", "anion": "CC(C)C1CC[N-]CC1N(N)C=NO", "electron_affinity_ev": 1.225}
{"radical": "CC(C)C1CCNCC1N([NH])C=NO", "anion": "CC(C)C1CCNCC1N([NH-])C=NO", "electron_affinity_ev": 1.019}
{"radical": "CC(C)C1CCNCC1N(N)C=N[O]", "anion": "CC(C)C1CCNCC1N(N)C=N[O-]", "electron_affinity_ev": 1.739}